**Electron affinities of radicals, calculated (isolated molecules, 298.15 K, machine-learned potential, ±0.02 eV)**

radical: anion; electron affinity (eV)
CCC1=N[N]C(C(C)C)=C1: CCc1cc(C(C)C)[n-]n1; 2.682
CC(C)[CH]C(=O)Nc1cccc(Cl)c1: CC(C)[CH-]C(=O)Nc1cccc(Cl)c1; 2.008
CC(C)CC(=O)[N]c1cccc(Cl)c1: CC(C)CC(=O)[N-]c1cccc(Cl)c1; 3.113
[S]C1C=CCCC1: [S-]C1C=CCCC1; 2.122
CSC[N]C(=O)OCCc1ccccc1: CSC[N-]C(=O)OCCc1ccccc1; 2.978
Cc1cc2cccc([S])c2[nH]1: Cc1cc2cccc([S-])c2[nH]1; 2.351
[C]#CCC(O)CCN: [C-]#CCC(O)CCN; 3.211
C#CCC([O])CCN: C#CCC([O-])CCN; 2.516
CC(C)C1=C[N]c2cc(C=O)ccc21: CC(C)c1c[n-]c2cc(C=O)ccc12; 2.878
[C]#CCC=CCC#N: [C-]#CCC=CCC#N; 3.225
C#CCC=C[CH]C#N: C#CCC=C[CH-]C#N; 1.794
[C]#Cc1ccc2ccc(F)nc2c1: [C-]#Cc1ccc2ccc(F)nc2c1; 3.513
COC(=O)c1ccnc(C(=O)[N]C2CCCC(NN)N2C(N)=O)c1: COC(=O)c1ccnc(C(=O)[N-]C2CCCC(NN)N2C(N)=O)c1; 3.568
COC(=O)c1ccnc(C(=O)NC2CCCC([N]N)N2C(N)=O)c1: COC(=O)c1ccnc(C(=O)NC2CCCC([N-]N)N2C(N)=O)c1; 1.233
COC(=O)c1ccnc(C(=O)NC2CCCC(N[NH])N2C(N)=O)c1: COC(=O)c1ccnc(C(=O)NC2CCCC(N[NH-])N2C(N)=O)c1; 1.067
COC(=O)c1ccnc(C(=O)NC2CCCC(NN)N2C([NH])=O)c1: COC(=O)c1ccnc(C(=O)NC2CCCC(NN)N2C([NH-])=O)c1; 3.148
O=C([N]S(=O)(=O)c1ccnnc1)c1ccccc1C(F)(F)F: O=C([N-]S(=O)(=O)c1ccnnc1)c1ccccc1C(F)(F)F; 4.863
[S]c1ccc2nc(C3CC3)[nH]c2c1: [S-]c1ccc2nc(C3CC3)[nH]c2c1; 2.210
Sc1ccc2c(c1)[N]C(C1CC1)=N2: Sc1ccc2nc(C3CC3)[n-]c2c1; 3.097